## Isomers, calculated (isolated molecules, 298.15 K)

### C6H3ClF3NO (±2 kJ/mol)

| isomer | enthalpy above the lowest of these (kJ/mol) |
| --- | --- |
| FC(F)(F)Oc1cccnc1Cl | 0 |
| FC(F)(F)Oc1ccncc1Cl | 5 |

### C9H15NO2 (±0.9 kJ/mol)

| isomer | enthalpy above the lowest of these (kJ/mol) |
| --- | --- |
| C=C[C@@]1(CN)COC[C@H]1C(C)=O | 0 |
| C=C[C@@]1(CN)COC[C@@H]1C(C)=O | 4 |

### C11H18 (±0.9 kJ/mol)

| isomer | enthalpy above the lowest of these (kJ/mol) |
| --- | --- |
| C=C(/C=C/C1CCC1)C(C)C | 0 |
| C=C(/C=C\C1CCC1)C(C)C | 11 |

### C15H24N4O3 (±1.3 kJ/mol)

| isomer | enthalpy above the lowest of these (kJ/mol) |
| --- | --- |
| CC(=O)[C@@H]1C[C@@H](C(=O)Nc2cc[nH]n2)C[C@@H](CN)[C@@H]1CCO | 0 |
| CC(=O)[C@@H]1C[C@@H](C(=O)Nc2cc[nH]n2)C[C@@H](CN)[C@H]1CCO | 11 |
| CC(=O)[C@@H]1C[C@@H](C(=O)Nc2cc[nH]n2)C[C@H](CN)[C@H]1CCO | 14 |
| CC(=O)[C@@H]1C[C@@H](C(=O)Nc2cc[nH]n2)C[C@H](CN)[C@@H]1CCO | 27 |